Calculated geometry (isolated molecules, Å, at the energy minimum)

46
C13H22F2N4O3SSi
O 3.1281 0.0021 1.6280
C 2.3339 0.7705 1.1333
H 2.0369 2.8776 1.1515
H -1.0788 1.8335 -1.1207
H 0.1475 -2.9056 -1.9087
C -1.7764 -2.3747 -2.3326
O 0.8995 -1.2170 -3.5724
H 3.8796 0.0166 -0.7952
F 3.4664 1.9476 -1.0249
H -0.8324 -0.2891 -1.1378
N -1.0544 -1.0004 2.7519
H -3.7822 -0.5693 1.2480
H -0.4191 2.7955 0.2061
C -3.4499 0.1955 0.5458
N -0.3811 -2.0330 3.1215
H -3.3323 -0.2711 -0.4326
O 0.1622 0.7458 -3.0106
H 1.1100 1.2737 -0.5927
H -1.6515 -2.0064 -3.3554
C 1.8938 2.0271 1.8180
H -2.8758 2.6947 2.5868
H -2.5660 1.2029 3.4933
C -0.6766 -0.4444 1.5430
S 0.7901 -2.4138 1.9987
H 1.6781 -2.9967 -0.5157
H -2.5648 -1.8040 -1.8460
N -0.5584 -2.2874 -1.5337
H 0.8306 1.9599 2.0487
C 1.8045 0.4914 -0.2892
H 2.9370 -1.9423 0.1197
H -4.2367 0.9473 0.4604
H 2.4587 2.1611 2.7353
H -2.1065 2.9468 -0.2381
H -2.0920 -3.4132 -2.3750
H 2.5552 -1.9264 -1.6126
N 0.3948 -0.4325 -2.7892
H -1.2472 2.3162 3.1458
C 1.1030 -0.9068 -0.3578
C -1.2888 2.2295 -0.1279
F 2.8602 0.4151 -2.4505
C -0.0401 -0.9792 -1.4122
C 3.0637 0.6493 -1.1373
C -2.1637 1.8822 2.7437
Si -1.8676 0.9833 1.1407
C 0.3731 -1.1380 0.9605
C 2.1349 -2.0139 -0.6118

Structure: CN[C@H]([N+](=O)[O-])[C@](C)(c1snnc1[Si](C)(C)C)[C@@H](C(C)=O)C(F)F

46
C13H22F2N4O3SSi
C -2.9560 0.7178 -1.6389
F 1.3647 -2.9674 1.7748
H -1.5292 -0.4049 0.4793
H -3.1194 -2.6407 -2.2292
C 0.5938 -0.0488 0.6371
O 0.8056 -0.3540 3.5217
H -2.9443 0.8222 -0.5562
C -2.2592 -2.2858 -1.6581
C 0.8701 0.0016 -0.8601
H 3.5713 -1.7306 3.3007
H -0.4808 4.0422 1.0783
C 1.8241 -0.6675 1.3599
H -1.6869 0.3392 -4.5938
H -1.4507 -3.0026 -1.8099
C -1.2341 3.2499 1.0714
C 1.8174 -0.5730 2.8968
H 0.1028 1.3396 2.2250
O 1.7095 3.0344 0.1663
O 2.4402 2.0571 1.9571
H -0.5439 2.1221 -0.5039
H -2.5332 -2.2966 -0.6056
N 0.7197 0.0006 -3.1532
N 1.9726 0.2630 -3.0512
H 2.7307 -0.1542 1.0361
H 3.8348 0.0064 3.2177
C -0.6616 -0.8793 0.9236
N 1.6018 2.2413 1.0831
H -1.5500 3.0541 2.0948
S 2.4364 0.3387 -1.4501
N -0.7587 2.0069 0.4776
C 3.1466 -0.7638 3.5663
H -0.5567 -1.8813 0.5155
C 0.3009 1.3897 1.1580
C 0.0350 -0.1635 -1.9605
H -3.9720 0.4660 -1.9511
H -2.7145 1.6905 -2.0723
H 3.0190 -0.6902 4.6414
H -2.0989 3.5972 0.5115
C 2.0244 -2.1234 0.9383
H -1.3249 -1.3789 -4.5983
H -2.9997 -0.8364 -4.4166
H 1.6888 -2.3226 -0.0783
H -0.8147 -0.9539 1.9962
F 3.3405 -2.4539 1.0107
Si -1.7986 -0.5902 -2.2993
C -1.9630 -0.6171 -4.1524

Structure: CN[C@H]([N+](=O)[O-])[C@@](C)(c1snnc1[Si](C)(C)C)[C@@H](C(C)=O)C(F)F

23
C6H11BO5
C -2.9898 0.8462 0.1223
C 1.8427 0.8000 0.2233
H 3.0466 1.6960 -1.2581
H -4.0403 0.9131 0.3971
H 3.0567 -1.3906 0.1810
O -0.4223 0.2135 -0.3974
H -1.5423 2.1137 0.0346
H -2.8346 -1.2231 0.7061
H -2.4473 -0.0897 1.9886
O 0.4494 -2.4063 -1.3085
H 3.4745 2.1064 0.4919
H 0.7387 -3.3204 -1.2749
H 1.6495 0.6906 1.2841
H 1.0945 0.3594 -1.7133
C -0.8768 -0.4862 0.6543
O -0.1652 -1.2155 1.3029
O 2.5158 -2.0611 -0.2401
O -2.4255 2.1116 0.4114
H -2.9340 0.6292 -0.9460
B 1.3256 -1.5767 -0.6832
C -2.3425 -0.2717 0.9197
C 2.8402 1.5749 -0.2024
C 0.9864 -0.0133 -0.6934

Structure: C=C[C@H](OC(=O)CCO)B(O)O

21
C4H11BO4Si
H -1.8130 -3.4302 -0.6484
C -0.2433 0.2876 -0.8659
O -0.2754 0.5085 0.5870
H -2.3018 -0.3405 -1.0347
O 0.8724 2.4296 0.3979
H -0.8865 1.3212 2.8511
H 0.8582 1.1684 3.0462
H 0.2230 -2.5806 0.3116
C 0.2679 1.6210 1.0712
C 0.0708 1.7365 2.5523
C -1.3026 -0.7708 -1.1305
H 2.2371 -1.3550 -2.4484
Si -1.1861 -2.2649 0.0078
H -1.1943 -1.1157 -2.1593
H 0.1547 2.7773 2.8450
O 2.3136 0.6542 -1.1403
O 1.3343 -1.2259 -2.1474
H -0.5263 1.2393 -1.3246
H -1.8976 -2.0158 1.2768
B 1.2208 -0.1038 -1.3862
H 2.0740 1.4596 -0.6613

Structure: CC(=O)O[C@H](C[SiH3])B(O)O

19
C7H9NO2
C -0.5298 -0.8610 -1.1183
C 1.0931 0.9623 -0.4533
H -2.7960 1.3817 -0.9079
H -2.6653 -0.8775 -1.4047
H -0.5549 -1.9442 -1.0074
C 1.8290 -0.3476 1.8021
H 2.1386 -0.8518 2.7087
C -1.9279 -0.3318 -0.8147
H -1.6405 -0.1390 1.0787
C 2.0197 1.4673 0.4487
H 0.4792 -1.9077 1.2040
O -2.3145 -0.5341 0.5148
H 2.4852 2.4275 0.2687
N 2.3947 0.8370 1.5667
C 0.5087 -0.2777 -0.2046
H 0.8218 1.5290 -1.3322
C 0.8944 -0.9393 0.9584
O -1.9345 1.0338 -1.1504
H -0.3009 -0.6266 -2.1572

Structure: OC(O)Cc1ccncc1

20
C9H9NO
N 2.6389 2.8596 0.6960
C 1.5751 2.8592 -0.1161
O -3.7141 -3.0962 -1.2880
H -1.4227 -2.8015 0.0774
H 1.3940 3.7793 -0.6569
C -1.7782 -1.9325 -0.4670
H 2.3277 -0.2921 1.8325
H -3.3082 -1.1685 -1.7282
C 2.0807 0.5909 1.2583
H -0.1044 1.8640 -0.9755
H 3.7303 1.7317 2.0216
H 0.4953 -1.4684 0.8618
H -3.3361 -3.8195 -0.7805
H -1.3761 0.1298 -0.9555
C 0.1428 -0.6058 0.3061
C 2.8697 1.7288 1.3649
C -2.9166 -2.0079 -1.1713
C 0.9705 0.5931 0.4122
C -0.9964 -0.7208 -0.4002
C 0.7277 1.7770 -0.2916

Structure: O/C=C/C=C/c1ccncc1